**Calculated conformers (gas phase, atoms numbered as in the SMILES, hydrogens last, machine-learned potential, ±0.4 kJ/mol)**

CCC/C=C/c1cccc(C(C)=O)c1:

{"conformer": "1", "shape": "C1-C2-C3-C4 178°; C2-C3-C4-C5 116°; C4-C5-C6-C7 168°; C9-C10-C11-C12 1°", "delta_e_kj_per_mol": 0.00}
{"conformer": "2", "shape": "C1-C2-C3-C4 65°; C2-C3-C4-C5 -119°; C4-C5-C6-C7 167°; C9-C10-C11-C12 -2°", "delta_e_kj_per_mol": 0.03}
{"conformer": "3", "shape": "C1-C2-C3-C4 178°; C2-C3-C4-C5 118°; C4-C5-C6-C7 -11°; C9-C10-C11-C12 1°", "delta_e_kj_per_mol": 0.10}
{"conformer": "4", "shape": "C1-C2-C3-C4 -179°; C2-C3-C4-C5 -118°; C4-C5-C6-C7 -10°; C9-C10-C11-C12 1°", "delta_e_kj_per_mol": 0.12}
{"conformer": "5", "shape": "C1-C2-C3-C4 -66°; C2-C3-C4-C5 119°; C4-C5-C6-C7 -13°; C9-C10-C11-C12 1°", "delta_e_kj_per_mol": 0.17}

CCC/C=C\c1cccc(C(C)=O)c1:

{"conformer": "1", "shape": "C1-C2-C3-C4 -178°; C2-C3-C4-C5 105°; C4-C5-C6-C7 146°; C9-C10-C11-C12 1°", "delta_e_kj_per_mol": 0.00}
{"conformer": "2", "shape": "C1-C2-C3-C4 180°; C2-C3-C4-C5 107°; C4-C5-C6-C7 142°; C9-C10-C11-C12 179°", "delta_e_kj_per_mol": 0.34}
{"conformer": "3", "shape": "C1-C2-C3-C4 -180°; C2-C3-C4-C5 140°; C4-C5-C6-C7 -144°; C9-C10-C11-C12 -180°", "delta_e_kj_per_mol": 1.96}
{"conformer": "4", "shape": "C1-C2-C3-C4 -179°; C2-C3-C4-C5 -133°; C4-C5-C6-C7 141°; C9-C10-C11-C12 -1°", "delta_e_kj_per_mol": 2.20}
{"conformer": "5", "shape": "C1-C2-C3-C4 179°; C2-C3-C4-C5 109°; C4-C5-C6-C7 -40°; C9-C10-C11-C12 1°", "delta_e_kj_per_mol": 2.49}

O=[N+]([O-])c1ccc(C(=S)CCCl)cc1:

{"conformer": "1", "shape": "O1-N2-C4-C5 0°; C6-C7-C8-S9 30°; C7-C8-C10-C11 -121°; C8-C10-C11-Cl12 66°", "delta_e_kj_per_mol": 0.00}
{"conformer": "2", "shape": "O1-N2-C4-C5 0°; C6-C7-C8-S9 -15°; C7-C8-C10-C11 90°; C8-C10-C11-Cl12 -176°", "delta_e_kj_per_mol": 2.03}
{"conformer": "3", "shape": "O1-N2-C4-C5 179°; C6-C7-C8-S9 163°; C7-C8-C10-C11 -70°; C8-C10-C11-Cl12 178°", "delta_e_kj_per_mol": 2.28}
{"conformer": "4", "shape": "O1-N2-C4-C5 178°; C6-C7-C8-S9 148°; C7-C8-C10-C11 -58°; C8-C10-C11-Cl12 -60°", "delta_e_kj_per_mol": 2.86}

O[C@@H]1CC[C@@H](CF)C1:

{"conformer": "1", "shape": "H9-O1-C2-C3 -62°; C4-C5-C6-F7 58°", "delta_e_kj_per_mol": 0.00}
{"conformer": "2", "shape": "H9-O1-C2-C3 53°; C4-C5-C6-F7 -62°", "delta_e_kj_per_mol": 7.87}
{"conformer": "3", "shape": "H9-O1-C2-C3 -176°; C4-C5-C6-F7 60°", "delta_e_kj_per_mol": 9.82}

C(=N\C1CCOCC1)/[C@@H]1CCCO1:

{"conformer": "1", "shape": "C1-N2-C3-C4 120°; N2-C1-C9-C10 -110°; N2 on C3 equatorial", "delta_e_kj_per_mol": 0.00}
{"conformer": "2", "shape": "C1-N2-C3-C4 122°; N2-C1-C9-C10 -14°; N2 on C3 equatorial", "delta_e_kj_per_mol": 1.04}
{"conformer": "3", "shape": "C1-N2-C3-C4 -125°; N2-C1-C9-C10 -19°; N2 on C3 equatorial", "delta_e_kj_per_mol": 1.36}
{"conformer": "4", "shape": "C1-N2-C3-C4 123°; N2-C1-C9-C10 -107°; N2 on C3 axial", "delta_e_kj_per_mol": 2.13}
{"conformer": "5", "shape": "C1-N2-C3-C4 119°; N2-C1-C9-C10 -17°; N2 on C3 axial", "delta_e_kj_per_mol": 4.31}

CC(=O)N1CC[C@@H]2CCC[C@H](Br)N[C@H]2C1:

{"conformer": "1", "shape": "C1-C2-N4-C5 170°", "delta_e_kj_per_mol": 0.00}
{"conformer": "2", "shape": "C1-C2-N4-C5 8°", "delta_e_kj_per_mol": 3.20}
{"conformer": "3", "shape": "C1-C2-N4-C5 171°", "delta_e_kj_per_mol": 25.67}